**Calculated geometry (isolated molecules, Å, at the energy minimum)**

12
C4H5ClFN
Cl 2.508 -0.995 -2.225
C -0.660 0.124 0.505
C 0.287 -1.461 -1.054
H -1.602 1.964 1.021
H -1.499 -0.550 0.646
F 0.391 2.173 1.046
C -0.715 1.387 1.288
H -0.751 1.175 2.358
H 1.171 0.459 -0.479
C 0.332 -0.203 -0.331
H -0.572 -2.106 -0.880
N 1.111 -1.968 -1.896
SMILES: FC/C=C/C=N\Cl

12
C4H5ClFN
H -0.390 -0.924 -2.414
H -1.872 -0.158 -1.829
H 1.001 1.536 0.550
C 0.451 0.635 0.318
H 0.055 1.369 -1.581
H -0.165 -1.277 1.204
Cl 1.781 1.132 2.933
C -0.901 -0.551 -1.524
C -0.095 0.535 -0.902
N 0.886 -0.311 2.558
C 0.377 -0.358 1.379
F -1.128 -1.628 -0.691
SMILES: FC/C=C\C=N/Cl

22
C10H9ClFN
H -4.413 -0.026 1.206
N 1.140 0.434 1.586
F -3.475 0.006 -0.566
C 2.587 -1.775 -0.992
H -0.291 1.111 2.827
Cl 2.929 -1.617 -3.667
H -4.223 1.564 0.451
C -1.253 0.458 0.998
C -0.086 0.691 1.844
C -2.469 0.824 1.415
H -2.588 1.310 2.378
C 1.507 -0.057 0.317
C 1.757 0.220 -2.071
C 2.164 -1.285 0.235
H 1.616 0.801 -2.970
H 3.083 -2.731 -1.063
H 0.835 1.661 -0.777
H 2.336 -1.850 1.140
C 2.381 -1.017 -2.138
C 1.316 0.695 -0.842
C -3.726 0.612 0.648
H -1.128 -0.029 0.041
SMILES: FC/C=C/C=N\c1ccc(Cl)cc1